One bond to hydrogen stretched or pressed: calculated positions (bohr) and forces (hartree/bohr, ±0.00018); atoms in the order of the SMILES, hydrogens last

molecule                       bond     relaxed length (bohr)  length (bohr)  force on H, away from its neighbour (hartree/bohr)  energy above the relaxed shape (hartree)
CC[C@H](O)[C@@H](O)SC          C8–H19   2.054                  1.808          0.1254                                              0.0135
C=C(C)C[C@H](CN)OC             C3–H14   2.056                  2.262          -0.0520                                             0.0060
CC(=O)NCOS(C)(=O)=O            C8–H18   2.051                  1.803          0.1285                                              0.0140
CC(=O)NCC(=O)OCC(=O)O          C9–H20   2.053                  1.807          0.1259                                              0.0136
CN(C)/C(=C/c1ccco1)C1CC1       C8–H22   2.033                  2.236          -0.0564                                             0.0064
O=C(C[N+](=O)[O-])OCOc1ccccc1  C12–H21  2.041                  1.795          0.1314                                              0.0143

# CC[C@H](O)[C@@H](O)SC

C1: at (3.132, 0.549, -4.907); force (0.0003, 0.0001, 0.0000)
C2: at (2.754, -0.012, -2.113); force (-0.0004, 0.0005, -0.0002)
C3: at (-0.008, 0.031, -1.358); force (0.0000, -0.0003, -0.0004)
O4: at (-0.922, 2.531, -1.771); force (0.0005, -0.0002, 0.0000)
C5: at (-0.382, -0.639, 1.427); force (-0.0002, 0.0005, 0.0000)
O6: at (0.622, 1.236, 2.998); force (0.0000, -0.0005, 0.0000)
S7: at (-3.775, -1.095, 1.892); force (0.0012, 0.0001, -0.0003)
C8: at (-3.814, -1.402, 5.280); force (0.1158, 0.0044, -0.0329)
H9: at (5.129, 0.494, -5.402); force (-0.0002, 0.0000, 0.0000)
H10: at (2.400, 2.410, -5.381); force (0.0000, 0.0000, 0.0001)
H11: at (2.151, -0.837, -6.074); force (0.0001, 0.0000, 0.0000)
H12: at (3.512, -1.873, -1.650); force (0.0001, -0.0002, 0.0001)
H13: at (3.765, 1.361, -0.954); force (0.0000, -0.0002, -0.0001)
H14: at (-1.067, -1.317, -2.520); force (0.0002, 0.0003, 0.0002)
H15: at (-2.709, 2.530, -1.431); force (-0.0004, 0.0000, 0.0000)
H16: at (0.578, -2.397, 1.900); force (0.0000, 0.0000, 0.0000)
H17: at (0.193, 2.824, 2.211); force (-0.0001, 0.0002, -0.0002)
H18: at (-2.864, -3.132, 5.858); force (0.0017, 0.0007, -0.0006)
H19: at (-5.548, -1.474, 5.787); force (-0.1204, -0.0049, 0.0347)
H20: at (-2.905, 0.223, 6.139); force (0.0018, -0.0004, -0.0006)

# C=C(C)C[C@H](CN)OC

C1: at (4.625, 1.877, 1.603); force (0.0007, 0.0004, -0.0001)
C2: at (2.860, 0.103, 1.908); force (0.0010, 0.0014, 0.0018)
C3: at (1.803, -0.537, 4.461); force (0.0197, 0.0261, 0.0328)
C4: at (1.842, -1.368, -0.297); force (0.0000, -0.0004, 0.0003)
C5: at (-0.895, -0.764, -0.980); force (-0.0005, 0.0001, 0.0000)
C6: at (-1.830, -2.460, -3.089); force (-0.0004, 0.0000, -0.0002)
N7: at (-4.469, -1.877, -3.628); force (0.0002, 0.0001, 0.0003)
O8: at (-1.121, 1.765, -1.861); force (-0.0001, 0.0000, 0.0002)
C9: at (-2.053, 3.471, -0.031); force (-0.0001, 0.0003, -0.0002)
H10: at (5.355, 2.932, 3.196); force (-0.0003, -0.0003, -0.0004)
H11: at (5.379, 2.312, -0.246); force (-0.0002, 0.0000, 0.0001)
H12: at (2.140, -2.522, 4.908); force (0.0009, 0.0008, 0.0013)
H13: at (-0.239, -0.252, 4.522); force (0.0003, 0.0013, 0.0013)
H14: at (2.743, 0.732, 6.080); force (-0.0218, -0.0293, -0.0370)
H15: at (1.959, -3.391, 0.126); force (0.0000, 0.0001, -0.0001)
H16: at (2.999, -1.007, -1.965); force (0.0000, -0.0001, 0.0001)
H17: at (-2.141, -1.029, 0.651); force (0.0000, 0.0001, 0.0000)
H18: at (-1.694, -4.423, -2.479); force (0.0000, 0.0000, 0.0001)
H19: at (-0.571, -2.213, -4.717); force (0.0002, 0.0000, -0.0001)
H20: at (-5.129, -2.991, -5.031); force (0.0000, -0.0001, -0.0002)
H21: at (-4.574, -0.071, -4.250); force (0.0000, -0.0001, 0.0001)
H22: at (-0.782, 3.628, 1.586); force (0.0001, -0.0001, 0.0001)
H23: at (-3.926, 2.896, 0.626); force (0.0000, -0.0001, -0.0001)
H24: at (-2.194, 5.307, -0.943); force (0.0000, -0.0001, 0.0001)

# CC(=O)NCOS(C)(=O)=O

C1: at (4.574, -2.689, -2.795); force (0.0000, -0.0007, 0.0001)
C2: at (3.639, -0.147, -1.925); force (-0.0005, 0.0003, 0.0000)
O3: at (5.024, 1.435, -1.012); force (0.0001, 0.0000, 0.0000)
N4: at (1.096, 0.273, -2.269); force (0.0002, 0.0003, 0.0002)
C5: at (-0.072, 2.443, -1.233); force (0.0004, 0.0000, -0.0002)
O6: at (-0.984, 2.005, 1.339); force (0.0000, 0.0003, 0.0004)
S7: at (-3.672, 0.711, 1.473); force (0.0002, -0.0036, -0.0018)
C8: at (-3.629, -0.107, 4.679); force (-0.0123, -0.1035, -0.0663)
O9: at (-3.632, -1.519, -0.058); force (-0.0001, 0.0008, 0.0001)
O10: at (-5.587, 2.543, 1.024); force (-0.0004, 0.0008, 0.0004)
H11: at (6.210, -2.406, -4.004); force (0.0000, 0.0000, 0.0000)
H12: at (5.187, -3.749, -1.142); force (-0.0001, 0.0001, -0.0003)
H13: at (3.148, -3.772, -3.802); force (0.0002, 0.0003, 0.0001)
H14: at (-0.030, -1.191, -2.714); force (-0.0001, -0.0001, 0.0000)
H15: at (1.326, 3.924, -1.032); force (-0.0003, -0.0002, 0.0001)
H16: at (-1.661, 3.050, -2.382); force (0.0001, 0.0000, 0.0000)
H17: at (-2.078, -1.407, 5.011); force (-0.0009, -0.0009, -0.0011)
H18: at (-3.449, 1.402, 5.650); force (0.0128, 0.1074, 0.0694)
H19: at (-5.437, -1.004, 5.062); force (0.0006, -0.0012, -0.0011)

# CC(=O)NCC(=O)OCC(=O)O

C1: at (4.665, -3.849, 4.839); force (0.0002, 0.0000, 0.0000)
C2: at (4.055, -3.378, 2.097); force (0.0000, 0.0000, 0.0006)
O3: at (5.104, -4.503, 0.382); force (0.0001, -0.0002, -0.0004)
N4: at (2.242, -1.626, 1.641); force (-0.0001, 0.0000, -0.0004)
C5: at (1.503, -1.045, -0.903); force (-0.0005, 0.0002, 0.0002)
C6: at (-0.293, 1.152, -0.865); force (0.0009, -0.0006, -0.0008)
O7: at (-1.071, 2.176, 1.009); force (-0.0003, 0.0002, 0.0005)
O8: at (-0.920, 1.847, -3.225); force (0.0003, -0.0008, 0.0017)
C9: at (-2.785, 3.761, -3.351); force (0.0012, -0.0380, 0.1141)
C10: at (-5.354, 2.711, -2.679); force (-0.0005, -0.0004, 0.0025)
O11: at (-5.806, 0.549, -2.190); force (-0.0002, -0.0002, -0.0001)
O12: at (-7.089, 4.565, -2.734); force (0.0001, -0.0002, -0.0003)
H13: at (4.089, -5.764, 5.316); force (0.0000, 0.0001, 0.0000)
H14: at (3.737, -2.525, 6.107); force (-0.0002, -0.0001, 0.0000)
H15: at (6.701, -3.723, 5.084); force (0.0000, -0.0001, 0.0000)
H16: at (1.375, -0.684, 3.043); force (0.0001, 0.0000, 0.0001)
H17: at (3.138, -0.582, -2.066); force (0.0001, 0.0001, -0.0001)
H18: at (0.559, -2.635, -1.817); force (0.0000, -0.0001, -0.0001)
H19: at (-2.347, 5.324, -2.091); force (-0.0003, -0.0008, 0.0017)
H20: at (-2.807, 4.346, -5.061); force (-0.0010, 0.0406, -0.1192)
H21: at (-8.692, 3.803, -2.308); force (0.0001, 0.0000, -0.0001)

# CN(C)/C(=C/c1ccco1)C1CC1

C1: at (3.603, -2.861, 3.323); force (0.0004, -0.0001, -0.0004)
N2: at (3.086, -0.402, 2.198); force (0.0003, 0.0000, -0.0003)
C3: at (5.372, 0.754, 1.242); force (-0.0003, -0.0001, 0.0002)
C4: at (0.956, -0.310, 0.624); force (0.0003, 0.0001, 0.0004)
C5: at (1.049, 0.651, -1.742); force (-0.0004, -0.0001, 0.0000)
C6: at (-1.055, 1.025, -3.437); force (-0.0009, 0.0003, -0.0003)
C7: at (-3.582, 0.475, -3.492); force (-0.0008, -0.0007, 0.0007)
C8: at (-4.527, 1.397, -5.847); force (-0.0507, -0.0029, -0.0176)
C9: at (-2.531, 2.437, -7.063); force (-0.0007, 0.0004, -0.0013)
O10: at (-0.407, 2.232, -5.639); force (0.0000, 0.0000, -0.0001)
C11: at (-1.454, -1.213, 1.771); force (-0.0005, -0.0006, -0.0002)
C12: at (-1.938, -0.853, 4.547); force (-0.0001, 0.0000, 0.0002)
C13: at (-3.355, 0.718, 2.666); force (0.0000, -0.0004, 0.0001)
H14: at (4.924, -2.630, 4.883); force (0.0001, 0.0001, 0.0000)
H15: at (1.873, -3.691, 4.042); force (-0.0003, -0.0001, 0.0002)
H16: at (4.437, -4.165, 1.940); force (-0.0002, 0.0003, 0.0002)
H17: at (6.782, 0.738, 2.739); force (0.0000, 0.0000, -0.0001)
H18: at (6.153, -0.254, -0.397); force (0.0001, 0.0000, 0.0000)
H19: at (5.001, 2.701, 0.700); force (0.0000, 0.0000, 0.0001)
H20: at (2.836, 1.239, -2.530); force (0.0002, 0.0000, -0.0001)
H21: at (-4.635, -0.473, -2.042); force (0.0000, 0.0001, -0.0001)
H22: at (-6.628, 1.286, -6.604); force (0.0531, 0.0029, 0.0189)
H23: at (-2.313, 3.354, -8.859); force (0.0000, 0.0000, -0.0002)
H24: at (-2.249, -2.897, 0.917); force (0.0002, 0.0004, 0.0002)
H25: at (-2.955, -2.324, 5.531); force (0.0001, 0.0002, -0.0002)
H26: at (-0.466, 0.064, 5.620); force (0.0000, 0.0000, 0.0000)
H27: at (-5.334, 0.319, 2.372); force (0.0000, 0.0001, -0.0001)
H28: at (-2.827, 2.678, 2.469); force (0.0001, 0.0002, -0.0001)

# O=C(C[N+](=O)[O-])OCOc1ccccc1

O1: at (4.518, 4.196, 1.630); force (0.0008, 0.0001, 0.0006)
C2: at (2.510, 4.297, 0.596); force (-0.0005, -0.0001, -0.0005)
C3: at (2.082, 5.939, -1.710); force (0.0000, 0.0008, 0.0000)
N4: at (-0.639, 6.111, -2.395); force (-0.0001, -0.0002, 0.0000)
O5: at (-1.426, 4.632, -3.978); force (0.0000, 0.0002, 0.0002)
O6: at (-1.888, 7.701, -1.287); force (0.0001, -0.0001, -0.0002)
O7: at (0.429, 3.017, 1.244); force (-0.0003, -0.0001, -0.0001)
C8: at (0.711, 1.248, 3.284); force (-0.0001, 0.0003, 0.0003)
O9: at (1.777, -0.991, 2.480); force (0.0001, -0.0002, 0.0001)
C10: at (0.256, -2.649, 1.160); force (-0.0003, 0.0012, 0.0002)
C11: at (-1.984, -1.957, -0.023); force (0.0022, -0.0020, 0.0009)
C12: at (-3.358, -3.797, -1.315); force (0.1084, -0.0335, 0.0580)
C13: at (-2.504, -6.272, -1.444); force (0.0021, 0.0007, 0.0015)
C14: at (-0.244, -6.925, -0.262); force (-0.0003, -0.0007, -0.0004)
C15: at (1.138, -5.122, 1.043); force (-0.0003, -0.0004, -0.0005)
H16: at (3.071, 5.112, -3.305); force (0.0001, 0.0000, 0.0001)
H17: at (2.752, 7.836, -1.315); force (-0.0001, -0.0006, -0.0001)
H18: at (-1.200, 0.987, 3.994); force (0.0002, 0.0000, 0.0000)
H19: at (1.975, 2.042, 4.688); force (-0.0001, -0.0001, -0.0002)
H20: at (-2.640, -0.027, -0.010); force (-0.0003, 0.0003, -0.0001)
H21: at (-4.884, -3.325, -2.134); force (-0.1118, 0.0344, -0.0599)
H22: at (-3.578, -7.677, -2.462); force (-0.0002, -0.0001, -0.0001)
H23: at (0.442, -8.847, -0.351); force (0.0001, 0.0001, 0.0001)
H24: at (2.889, -5.590, 1.981); force (0.0002, 0.0000, 0.0001)